**Calculated bonds broken and formed (gas phase, 298.15 K, bond dissociation enthalpies in kcal/mol, machine-learned potential, ±0.6 kcal/mol)**

C=Cc1ccc2nc(C#N)[nH]c2c1 + OO → O + C=C(O)c1ccc2nc(C#N)[nH]c2c1
Broken: H-C in C=Cc1ccc2nc(C#N)[nH]c2c1 102.6, O-O in OO 50.1
Formed: H-O in O 118.6, C-O in C=C(O)c1ccc2nc(C#N)[nH]c2c1 102.9
ΔH = 152.7 - 221.5 = -68.8 kcal/mol